Calculated positions (pm) and forces (nN, ±0.014), distorted molecules. Atoms in the order of the SMILES, hydrogens last

C=C[C@@H](C)OC/C=C/C(C)C:

Energy above the relaxed shape: 269 zJ

C1: at (192.7, 50.5, 212.4); force (1.340, -1.408, -0.651)
C2: at (256.7, -16.3, 109.2); force (-2.622, 2.120, 6.221)
C3: at (215.2, -7.8, -29.1); force (-0.587, -0.904, -1.188)
C4: at (326.6, 46.8, -110.6); force (-0.938, -2.884, -5.883)
O5: at (181.0, -136.3, -82.8); force (4.006, 1.371, -1.632)
C6: at (69.4, -188.6, -31.5); force (-3.045, -2.955, 6.808)
C7: at (-57.0, -117.8, -60.7); force (-0.392, 1.271, 4.801)
C8: at (-135.6, -63.1, 34.6); force (-2.583, 0.269, -5.143)
C9: at (-269.5, 15.3, 10.6); force (8.371, 2.367, -1.758)
C10: at (-306.0, 32.3, -131.0); force (4.711, -6.378, -2.311)
C11: at (-247.5, 152.3, 68.1); force (0.259, 1.565, 4.778)
H12: at (225.0, 40.2, 322.6); force (-0.807, 0.399, -3.303)
H13: at (105.1, 114.6, 188.3); force (1.159, -0.801, 0.580)
H14: at (337.8, -79.8, 134.9); force (1.157, -0.827, -0.008)
H15: at (123.2, 46.5, -36.7); force (-0.431, 1.668, -0.015)
H16: at (414.2, -20.4, -112.2); force (-0.595, 0.525, 0.470)
H17: at (353.1, 143.8, -87.8); force (0.993, 3.065, 1.463)
H18: at (291.1, 51.8, -220.1); force (0.828, -0.268, 2.308)
H19: at (61.8, -290.5, -65.9); force (0.103, -0.685, -0.581)
H20: at (71.9, -201.3, 88.6); force (0.399, 0.552, -3.601)
H21: at (-77.5, -107.8, -159.6); force (-1.388, 0.639, -4.493)
H22: at (-112.8, -73.6, 134.4); force (1.204, -0.417, 3.443)
H23: at (-339.7, -28.6, 64.9); force (-5.271, -3.468, 3.477)
H24: at (-320.9, -69.3, -177.3); force (0.134, 1.274, 0.430)
H25: at (-391.5, 80.6, -144.5); force (-5.792, 3.702, -0.683)
H26: at (-227.5, 77.8, -191.4); force (0.097, 0.353, 0.356)
H27: at (-340.3, 210.6, 66.1); force (0.284, 0.023, -0.311)
H28: at (-218.4, 151.3, 182.8); force (-0.613, -0.232, -3.510)
H29: at (-169.4, 206.5, 15.3); force (0.020, 0.059, -0.062)

O=C(CCCl)[N+](=O)[O-]:

Energy above the relaxed shape: 248 zJ

O1: at (-102.5, -158.2, -64.3); force (3.577, 7.838, 4.273)
C2: at (-61.3, -66.3, 13.3); force (-4.409, -9.973, -2.277)
C3: at (29.3, 48.7, 4.4); force (3.095, -8.006, 0.038)
C4: at (74.4, 57.6, -129.1); force (0.200, 2.390, -9.216)
Cl5: at (183.5, 197.1, -160.8); force (0.365, 0.199, 0.795)
N6: at (-108.4, -101.2, 163.3); force (8.845, 13.289, -0.361)
O7: at (-64.2, -18.6, 249.6); force (-0.456, -1.858, -1.852)
O8: at (-182.3, -182.8, 180.5); force (-8.213, -10.095, 1.590)
H9: at (112.5, 24.9, 67.9); force (0.447, 0.091, 1.275)
H10: at (-15.4, 129.1, 34.9); force (-3.954, 7.491, 3.203)
H11: at (-9.6, 84.9, -199.6); force (1.064, -1.116, 1.306)
H12: at (127.7, -25.0, -177.1); force (-0.563, -0.249, 1.225)

CC(=O)O/C=C/[C@@H]1C[C@H]1C=O:

Energy above the relaxed shape: 969 zJ

C1: at (334.2, -173.9, -212.6); force (9.238, 12.013, 19.915)
C2: at (246.6, -63.9, -155.5); force (1.420, -2.458, 3.355)
O3: at (267.1, 51.8, -156.0); force (0.753, 4.265, -2.141)
O4: at (160.9, -115.7, -65.6); force (-3.563, -2.317, 2.169)
C5: at (67.7, -32.2, 4.1); force (-1.875, -2.509, -3.766)
C6: at (-53.7, -80.7, 48.7); force (8.088, -5.803, -0.540)
C7: at (-144.4, 1.9, 118.3); force (-2.637, 2.002, 5.221)
C8: at (-273.9, 39.8, 60.6); force (25.553, -4.374, -23.936)
C9: at (-172.9, 147.3, 69.4); force (4.733, -5.704, -8.022)
C10: at (-195.0, 231.8, 170.7); force (0.496, 11.056, 1.370)
O11: at (-254.1, 214.6, 270.2); force (-3.635, -3.517, 6.660)
H12: at (377.0, -229.9, -116.1); force (-1.726, 1.662, -3.397)
H13: at (412.5, -129.3, -255.0); force (4.599, 2.427, -3.301)
H14: at (287.2, -227.3, -260.8); force (-12.820, -15.751, -14.059)
H15: at (79.7, 64.2, -36.0); force (0.379, 2.543, 0.865)
H16: at (-45.1, -199.7, 64.2); force (-1.467, 4.332, -0.522)
H17: at (-146.6, -4.1, 234.4); force (0.222, 0.115, -3.387)
H18: at (-343.0, 39.5, 105.2); force (-26.972, 0.598, 17.741)
H19: at (-283.2, -7.1, -50.7); force (-0.122, 2.139, 4.389)
H20: at (-112.5, 179.8, -23.6); force (-2.276, -0.701, 2.824)
H21: at (-175.5, 340.3, 159.3); force (1.613, -0.018, -1.438)

C[C@@H](N)B(O)O:

Energy above the relaxed shape: 47 zJ

C1: at (-12.7, 135.2, -70.0); force (0.938, 1.440, -4.275)
C2: at (-23.4, 30.8, 32.6); force (-1.483, -1.836, 2.263)
N3: at (-151.9, -47.6, 33.9); force (0.442, -0.465, -2.665)
B4: at (93.1, -73.6, 35.0); force (3.310, -1.062, -0.842)
O5: at (224.7, -33.8, 4.0); force (-4.020, 1.574, 0.471)
O6: at (71.9, -206.2, 63.1); force (-3.120, 1.127, 0.241)
H7: at (-94.1, 207.2, -65.8); force (0.089, 0.471, 0.545)
H8: at (-24.2, 93.0, -175.7); force (0.688, 0.454, 2.066)
H9: at (87.0, 187.4, -65.6); force (-1.699, -0.704, -0.091)
H10: at (-20.7, 78.0, 131.6); force (0.122, 0.084, -0.007)
H11: at (-172.5, -77.5, -64.9); force (0.453, 0.588, 2.086)
H12: at (-230.4, 10.9, 58.8); force (-0.033, 0.281, 0.193)
H13: at (283.7, -105.2, 13.9); force (1.586, -1.972, 0.218)
H14: at (-28.0, -212.9, 76.8); force (2.726, 0.019, -0.203)

C#CC[C@@H](CN)c1ccccc1:

Energy above the relaxed shape: 111 zJ

C1: at (-159.0, -106.8, 392.4); force (-0.040, -0.094, 0.143)
C2: at (-133.9, -42.6, 293.6); force (0.045, 0.092, -0.170)
C3: at (-100.8, 32.8, 172.7); force (-0.005, 0.029, 0.058)
C4: at (-2.9, -42.1, 80.9); force (0.045, -0.052, 0.022)
C5: at (-64.1, -172.5, 30.5); force (0.050, 0.014, -0.074)
N6: at (34.4, -247.0, -47.1); force (-0.029, -0.030, 0.012)
C7: at (40.4, 46.0, -33.8); force (-0.049, -0.022, 0.062)
C8: at (175.1, 75.4, -53.6); force (-0.354, 0.350, -0.575)
C9: at (216.0, 155.8, -159.6); force (-0.766, 2.206, -3.192)
C10: at (125.9, 215.5, -257.6); force (-5.243, -10.535, 13.871)
C11: at (-12.7, 179.0, -229.4); force (2.739, 1.801, -2.077)
C12: at (-53.1, 98.6, -123.4); force (0.686, 0.252, -0.249)
H13: at (-181.6, -162.7, 479.7); force (0.006, 0.015, -0.013)
H14: at (-57.0, 128.6, 201.2); force (-0.013, -0.019, -0.004)
H15: at (-192.7, 55.2, 118.3); force (-0.006, 0.008, 0.002)
H16: at (85.7, -68.3, 139.0); force (-0.023, 0.014, -0.012)
H17: at (-93.0, -233.0, 116.3); force (-0.014, -0.018, 0.036)
H18: at (-155.7, -149.0, -25.4); force (-0.013, -0.002, 0.001)
H19: at (57.2, -196.8, -132.0); force (-0.001, 0.001, -0.005)
H20: at (-3.1, -336.7, -75.1); force (0.016, 0.039, 0.007)
H21: at (248.6, 34.2, 14.4); force (0.043, 0.063, -0.075)
H22: at (321.1, 177.4, -173.2); force (0.222, -0.174, 0.274)
H23: at (153.6, 270.5, -330.1); force (3.065, 6.093, -8.027)
H24: at (-86.5, 218.9, -297.6); force (-0.384, -0.098, 0.076)
H25: at (-158.3, 76.6, -110.8); force (0.025, 0.069, -0.091)

CC(=O)OC1COOC1:

Energy above the relaxed shape: 734 zJ

C1: at (-177.5, -117.6, -181.7); force (-2.603, -0.499, 4.550)
C2: at (-86.2, -113.6, -55.7); force (1.524, -6.985, -10.649)
O3: at (-11.4, -209.1, -40.2); force (-0.540, 0.901, 3.575)
O4: at (-69.7, 7.2, -31.4); force (1.380, 8.936, 6.891)
C5: at (23.1, 34.5, 85.6); force (-1.928, -16.181, -4.028)
C6: at (32.1, 155.6, 132.2); force (-1.167, 18.071, 8.580)
O7: at (137.6, 230.9, 65.5); force (-0.248, -0.428, 0.594)
O8: at (254.3, 135.5, 78.7); force (-6.644, -2.037, -0.944)
C9: at (153.5, 13.3, 38.5); force (13.362, -3.488, 7.301)
H10: at (-178.0, -222.6, -206.5); force (-1.459, -0.409, -0.150)
H11: at (-136.8, -66.9, -267.8); force (0.126, 1.140, 0.489)
H12: at (-272.2, -72.3, -133.8); force (1.325, -1.407, -3.072)
H13: at (8.7, -53.4, 152.8); force (-1.236, 1.850, -0.242)
H14: at (-62.1, 198.3, 95.6); force (0.124, 1.904, 1.088)
H15: at (49.0, 179.4, 252.7); force (-1.196, -1.998, -4.953)
H16: at (203.7, -67.2, 106.7); force (-1.095, 1.725, -2.700)
H17: at (184.1, 1.0, -55.2); force (0.274, -1.097, -6.330)

COCc1cc(=O)c2ccccc2o1:

Energy above the relaxed shape: 1337 zJ

C1: at (109.4, -436.1, 146.1); force (-3.862, 1.806, -18.158)
O2: at (19.9, -314.8, 90.8); force (2.628, -3.503, 2.519)
C3: at (102.8, -207.5, 92.2); force (0.690, 2.193, -13.584)
C4: at (30.2, -93.6, 19.8); force (-0.946, 6.256, 1.058)
C5: at (-100.2, -99.3, -8.3); force (-5.943, -8.676, 2.073)
C6: at (-201.2, -10.4, -49.6); force (8.537, 11.887, -2.226)
O7: at (-311.8, 18.9, -78.8); force (-4.872, -4.263, 0.329)
C8: at (-110.7, 137.0, -69.9); force (-3.665, 1.137, -0.773)
C9: at (-183.9, 271.3, -112.3); force (-1.120, -18.613, 3.205)
C10: at (-102.0, 362.4, -111.9); force (7.016, 23.131, -4.818)
C11: at (33.8, 383.5, -89.5); force (2.259, -13.313, 3.091)
C12: at (100.5, 254.4, -53.4); force (3.916, 7.177, 1.742)
C13: at (23.1, 144.3, -45.4); force (-1.354, -4.857, 1.463)
O14: at (93.4, 29.7, 5.5); force (0.591, -2.483, -0.002)
H15: at (42.2, -507.8, 133.5); force (-3.637, -5.509, 0.709)
H16: at (190.3, -438.2, 74.9); force (0.515, -0.730, -0.196)
H17: at (132.4, -394.1, 221.3); force (5.045, 6.217, 17.301)
H18: at (191.1, -214.7, -0.4); force (-2.403, -0.751, 3.766)
H19: at (156.0, -168.6, 168.0); force (2.183, 1.056, 5.741)
H20: at (-147.9, -197.0, 25.4); force (1.445, 1.379, -0.981)
H21: at (-279.1, 244.8, -140.4); force (-3.533, 1.048, -0.906)
H22: at (-125.9, 486.1, -156.1); force (-1.107, -5.448, 1.806)
H23: at (93.8, 464.9, -99.9); force (1.316, 3.895, -0.447)
H24: at (208.4, 242.1, -2.8); force (-3.699, 0.965, -2.710)

COCC[C@@H](C#N)S(C)(=O)=O:

Energy above the relaxed shape: 1206 zJ

C1: at (-111.7, -55.5, -326.4); force (-7.592, 0.205, 1.460)
O2: at (-73.4, -79.3, -194.4); force (-1.868, 1.002, -2.879)
C3: at (-160.6, -3.4, -108.4); force (2.739, -3.330, -8.619)
C4: at (-104.9, -41.2, 3.3); force (2.145, -2.771, 30.306)
C5: at (46.2, 3.7, 63.2); force (-4.668, 5.444, -15.940)
C6: at (62.3, 157.3, 25.1); force (1.034, 8.668, -1.553)
N7: at (72.6, 281.1, 5.9); force (-1.120, -12.872, 1.849)
S8: at (91.9, -13.7, 214.1); force (-5.307, -1.219, 14.227)
C9: at (261.1, 26.2, 219.9); force (-1.394, 10.465, -4.927)
O10: at (-16.7, 62.2, 310.3); force (8.157, -4.149, -6.340)
O11: at (106.4, -156.1, 225.6); force (-1.409, -1.987, 1.204)
H12: at (-119.3, 49.2, -343.5); force (0.513, 1.493, -0.732)
H13: at (-50.6, -103.8, -388.2); force (4.372, -2.610, -4.025)
H14: at (-221.5, -96.1, -355.7); force (3.356, 0.972, 1.664)
H15: at (-256.3, -33.8, -107.4); force (-5.694, -2.468, -0.915)
H16: at (-163.3, 95.1, -122.9); force (0.838, 6.657, -1.841)
H17: at (-117.8, -147.7, 68.2); force (0.359, 3.662, -4.804)
H18: at (-173.1, 21.1, 107.1); force (2.310, -2.179, -4.598)
H19: at (95.6, -67.3, -7.3); force (1.500, 1.766, 1.130)
H20: at (298.3, 7.5, 313.2); force (1.506, -1.462, 3.468)
H21: at (258.1, 149.0, 206.3); force (0.791, -4.453, 0.847)
H22: at (314.9, -6.3, 129.9); force (-0.569, -0.833, 1.015)